# Bond dissociation enthalpy by substituent, computed (gas phase, 298.15 K, machine-learned potential, ±0.5 kcal/mol)

substituent: molecule; product; bond dissociation enthalpy (kcal/mol)
amino: NCCNC(=O)NCN; [CH2]CN + [NH]C(=O)NCN; 91.6
cyclopropyl: NCCNC(=O)NCC1CC1; [CH2]CN + [NH]C(=O)NCC1CC1; 91.6
benzyl: NCCNC(=O)NCCc1ccccc1; [CH2]CN + [NH]C(=O)NCCc1ccccc1; 91.8
methyl: CCNC(=O)NCCN; CCNC([NH])=O + [CH2]CN; 91.8
ethyl: CCCNC(=O)NCCN; CCCNC([NH])=O + [CH2]CN; 91.9
isopropyl: CC(C)CNC(=O)NCCN; CC(C)CNC([NH])=O + [CH2]CN; 92.0
mercapto: NCCNC(=O)NCS; [CH2]CN + [NH]C(=O)NCS; 92.1
tert-butyl: CC(C)(C)CNC(=O)NCCN; CC(C)(C)CNC([NH])=O + [CH2]CN; 92.1
H: CNC(=O)NCCN; CNC([NH])=O + [CH2]CN; 92.3
aminomethyl: NCCNC(=O)NCCN; [CH2]CN + [NH]C(=O)NCCN; 92.4
phenyl: NCCNC(=O)NCc1ccccc1; [CH2]CN + [NH]C(=O)NCc1ccccc1; 92.9
vinyl: C=CCNC(=O)NCCN; C=CCNC([NH])=O + [CH2]CN; 93.0
methoxycarbonyl: COC(=O)CNC(=O)NCCN; COC(=O)CNC([NH])=O + [CH2]CN; 93.3
acetyl: CC(=O)CNC(=O)NCCN; CC(=O)CNC([NH])=O + [CH2]CN; 93.4
methylthio: CSCNC(=O)NCCN; CSCNC([NH])=O + [CH2]CN; 93.4
ethynyl: C#CCNC(=O)NCCN; C#CCNC([NH])=O + [CH2]CN; 93.4
acetoxy: CC(=O)OCNC(=O)NCCN; CC(=O)OCNC([NH])=O + [CH2]CN; 93.6
dimethylamino: CN(C)CNC(=O)NCCN; CN(C)CNC([NH])=O + [CH2]CN; 93.7
methoxy: COCNC(=O)NCCN; COCNC([NH])=O + [CH2]CN; 94.0
bromo: NCCNC(=O)NCBr; [CH2]CN + [NH]C(=O)NCBr; 94.3
acetamido: CC(=O)NCNC(=O)NCCN; CC(=O)NCNC([NH])=O + [CH2]CN; 94.3
formyl: NCCNC(=O)NCC=O; [CH2]CN + [NH]C(=O)NCC=O; 94.5
carbamoyl: NCCNC(=O)NCC(N)=O; [CH2]CN + [NH]C(=O)NCC(N)=O; 94.6
hydroxy: NCCNC(=O)NCO; [CH2]CN + [NH]C(=O)NCO; 94.6
fluoro: NCCNC(=O)NCF; [CH2]CN + [NH]C(=O)NCF; 94.6
chloro: NCCNC(=O)NCCl; [CH2]CN + [NH]C(=O)NCCl; 94.7
trifluoromethyl: NCCNC(=O)NCC(F)(F)F; [CH2]CN + [NH]C(=O)NCC(F)(F)F; 94.8
carboxy: NCCNC(=O)NCC(=O)O; [CH2]CN + [NH]C(=O)NCC(=O)O; 95.1
cyano: N#CCNC(=O)NCCN; N#CCNC([NH])=O + [CH2]CN; 95.9
hydroxymethyl: NCCNC(=O)NCCO; [CH2]CN + [NH]C(=O)NCCO; 96.3
methylsulfonyl: CS(=O)(=O)CNC(=O)NCCN; CS(=O)(=O)CNC([NH])=O + [CH2]CN; 97.1
nitro: NCCNC(=O)NC[N+](=O)[O-]; [CH2]CN + [NH]C(=O)NC[N+](=O)[O-]; 97.9